**Effects of one substituent (calculated, gas phase, 298.15 K, ±2 kJ/mol)**

**Addition of hydrogen cyanide to the carbonyl group with C#N**

substituent: molecule, product, reaction enthalpy (kJ/mol)
H: CS(=O)(=O)CC=O, CS(=O)(=O)CC(O)C#N, -65
carboxy: CS(=O)(=O)CC(=O)C(=O)O, CS(=O)(=O)CC(O)(C#N)C(=O)O, -56
chloromethyl: CS(=O)(=O)CC(=O)CCl, CS(=O)(=O)CC(O)(C#N)CCl, -55
propargyl: C#CCC(=O)CS(C)(=O)=O, C#CCC(O)(C#N)CS(C)(=O)=O, -54
ethyl: CCC(=O)CS(C)(=O)=O, CCC(O)(C#N)CS(C)(=O)=O, -49
4-methylphenyl: Cc1ccc(C(=O)CS(C)(=O)=O)cc1, Cc1ccc(C(O)(C#N)CS(C)(=O)=O)cc1, -39
phenyl: CS(=O)(=O)CC(=O)c1ccccc1, CS(=O)(=O)CC(O)(C#N)c1ccccc1, -35

**Bond dissociation enthalpy**

substituent: molecule, product, bond dissociation enthalpy (kJ/mol)
propynyl: CC#CNC(CF)C(=O)O, CC#C[NH] + O=C(O)[CH]CF, 261
phenyl: O=C(O)C(CF)Nc1ccccc1, O=C(O)[CH]CF + [NH]c1ccccc1, 283
2-hydroxyethyl: O=C(O)C(CF)NCCO, O=C(O)[CH]CF + [NH]CCO, 325
cyanomethyl: N#CCNC(CF)C(=O)O, N#CC[NH] + O=C(O)[CH]CF, 330
H: NC(CF)C(=O)O, [NH2] + O=C(O)[CH]CF, 344
nitro: O=C(O)C(CF)N[N+](=O)[O-], O=C(O)[CH]CF + [NH][N+](=O)[O-], 353

substituent: molecule, product, bond dissociation enthalpy (kJ/mol)
aminomethyl: NCCSCCN, [CH2]CN + NCC[S], 308
tert-butyl: CC(C)(C)CSCCN, CC(C)(C)C[S] + [CH2]CN, 308
ethyl: CCCSCCN, CCC[S] + [CH2]CN, 309
H: CSCCN, C[S] + [CH2]CN, 309
amino: NCCSCN, [CH2]CN + NC[S], 310
isopropyl: CC(C)CSCCN, CC(C)C[S] + [CH2]CN, 310
dimethylamino: CN(C)CSCCN, CN(C)C[S] + [CH2]CN, 311
methyl: CCSCCN, CC[S] + [CH2]CN, 311
cyclopropyl: NCCSCC1CC1, [CH2]CN + [S]CC1CC1, 311
hydroxymethyl: NCCSCCO, [CH2]CN + OCC[S], 312
2-oxopropyl: CC(=O)CCSCCN, CC(=O)CC[S] + [CH2]CN, 314
acetoxy: CC(=O)OCSCCN, CC(=O)OC[S] + [CH2]CN, 314
fluoro: NCCSCF, [CH2]CN + FC[S], 315
methoxy: COCSCCN, COC[S] + [CH2]CN, 315
benzyl: NCCSCCc1ccccc1, [CH2]CN + [S]CCc1ccccc1, 315
formyl: NCCSCC=O, [CH2]CN + O=CC[S], 315
methylthio: CSCSCCN, CSC[S] + [CH2]CN, 316
mercapto: NCCSCS, [CH2]CN + [S]CS, 316
trifluoromethyl: NCCSCC(F)(F)F, [CH2]CN + FC(F)(F)C[S], 317
methoxycarbonyl: COC(=O)CSCCN, COC(=O)C[S] + [CH2]CN, 317
carbamoyl: NCCSCC(N)=O, [CH2]CN + NC(=O)C[S], 317
carboxy: NCCSCC(=O)O, [CH2]CN + O=C(O)C[S], 318
vinyl: C=CCSCCN, C=CC[S] + [CH2]CN, 319
chloro: NCCSCCl, [CH2]CN + [S]CCl, 320
ethynyl: C#CCSCCN, C#CC[S] + [CH2]CN, 320
acetyl: CC(=O)CSCCN, CC(=O)C[S] + [CH2]CN, 320
phenyl: NCCSCc1ccccc1, [CH2]CN + [S]Cc1ccccc1, 321
bromo: NCCSCBr, [CH2]CN + [S]CBr, 321
acetamido: CC(=O)NCSCCN, CC(=O)NC[S] + [CH2]CN, 322
nitro: NCCSC[N+](=O)[O-], [CH2]CN + O=[N+]([O-])C[S], 326
cyano: N#CCSCCN, N#CC[S] + [CH2]CN, 327
hydroxy: NCCSCO, [CH2]CN + OC[S], 328
methylsulfonyl: CS(=O)(=O)CSCCN, CS(=O)(=O)C[S] + [CH2]CN, 329